# Calculated tautomers (gas phase, 298.15 K, machine-learned potential, ±0.5 kcal/mol)

tautomer A	tautomer B	ΔH (A to B) (kcal/mol)	ΔG (A to B) (kcal/mol)
COCC(=O)CC(=O)C(F)F	COCC(=O)CC(O)=C(F)F	14.2	14.3
COCC(=O)CC(=O)C(F)F	COC=C(O)CC(=O)C(F)F	8.2	8.1
COCC(=O)CC(=O)C(F)F	COC=C(O)C=C(O)C(F)F	7.8	8.2
COCC(=O)CC(=O)C(F)F	COC=C(O)CC(O)=C(F)F	21.7	22.1
COCC(=O)CC(=O)[N+](=O)[O-]	COCC(=O)C=C(O)[N+](=O)[O-]	3.6	3.7
COCC(=O)CC(=O)[N+](=O)[O-]	COC=C(O)CC(=O)[N+](=O)[O-]	8.6	7.7
COCC(=O)CC(=O)[N+](=O)[O-]	COC=C(O)C=C(O)[N+](=O)[O-]	12.6	12.4
COCC(=O)CC(=O)[N+](=O)[O-]	COCC(O)=CC(=O)[N+](=O)[O-]	-0.9	-0.8
COc1ccc(C(=O)CC(=O)C(F)(F)F)cc1	COc1ccc(C(=O)C=C(O)C(F)(F)F)cc1	-5.3	-4.6
COc1ccc(C(=O)CC(=O)C(F)(F)F)cc1	COc1ccc(C(O)=CC(=O)C(F)(F)F)cc1	-5.0	-4.4
CP(C)C(=O)CC(=O)O	CP(C)C(=O)C=C(O)O	4.5	5.4
CP(C)C(=O)CC(=O)O	CP(C)C(O)=CC(=O)O	-2.0	-1.1
CS(=O)(=O)C(=O)CC(=O)C(F)(F)F	CS(=O)(=O)C(=O)C=C(O)C(F)(F)F	-3.6	-2.8
CS(=O)(=O)C(=O)CC(=O)C(F)(F)F	CS(=O)(=O)C(O)=CC(=O)C(F)(F)F	0.4	1.2
CS(=O)(=O)C(=O)CC(=O)C(F)F	CS(=O)(=O)C(=O)C=C(O)C(F)F	-3.0	-2.2
CS(=O)(=O)C(=O)CC(=O)C(F)F	CS(=O)(=O)C(O)=CC(O)=C(F)F	16.2	16.9
CS(=O)(=O)C(=O)CC(=O)C(F)F	CS(=O)(=O)C(O)=CC(=O)C(F)F	-0.7	0.2
CS(=O)(=O)C(=O)CC(=O)C(F)F	CS(=O)(=O)C(=O)CC(O)=C(F)F	12.6	13.3
CS(=O)(=O)C(=O)CC(=O)CC#N	CS(=O)(=O)C(=O)C=C(O)CC#N	-2.1	-1.3
CS(=O)(=O)C(=O)CC(=O)CC#N	CS(=O)(=O)C(O)=CC(O)=CC#N	6.4	7.5
CS(=O)(=O)C(=O)CC(=O)CC#N	CS(=O)(=O)C(=O)CC(O)=CC#N	4.3	4.6
CS(=O)(=O)C(=O)CC(=O)CC#N	CS(=O)(=O)C(O)=CC(=O)CC#N	0.4	1.4
CS(=O)(=O)C(=O)CC(=O)Cl	CS(=O)(=O)C(O)=CC(=O)Cl	1.9	3.1
CS(=O)(=O)C(=O)CC(=O)Cl	CS(=O)(=O)C(=O)C=C(O)Cl	4.2	5.4